One bond to hydrogen stretched or pressed, computed positions (Å) and forces (kJ/mol/Å, ±0.9). Atoms in the order of the SMILES, hydrogens last

molecule                               bond     relaxed length (Å)  length (Å)  force on H, away from its neighbour (kJ/mol/Å)  energy above the relaxed shape (kJ/mol)
Cc1ccc(COC(=N)CCCl)cc1                 C11–H26  1.086               0.998       363.7                                           14.5
O=C[C@@H]1C(=O)NC(=O)[C@@H]1[C@H]1CO1  C11–H19  1.082               1.298       -391.2                                          51.9
COC[C@@H]1C(=O)OC[C@H]1C(F)F           C9–H21   1.092               1.420       -424.6                                          94.3
N#C[C@@](O)(CO)CB(O)O                  C7–H16   1.090               1.199       -254.9                                          15.3
C=CCCOC(=N)Cc1ccc(OC)cc1               C2–H19   1.083               0.954       636.3                                           36.4
C=C[C@@H]([SiH3])O/C=C/c1ccc(C)cc1     C12–H26  1.089               1.308       -380.6                                          51.1

## Cc1ccc(COC(=N)CCCl)cc1

atom x y z Fx Fy Fz
C1 -2.807 3.825 -0.077 3.0 -1.2 -2.0
C2 -2.149 2.499 0.183 -1.6 -1.8 -2.2
C3 -2.131 1.500 -0.790 1.2 1.4 3.5
C4 -1.510 0.280 -0.550 0.6 1.4 -0.3
C5 -0.889 0.029 0.672 -1.4 1.9 0.1
C6 -0.204 -1.276 0.916 2.0 0.9 1.7
O7 1.089 -1.205 0.286 -1.0 0.8 0.2
C8 1.811 -2.338 0.314 1.5 -4.4 2.2
N9 1.391 -3.378 0.907 1.2 1.3 -0.5
C10 3.111 -2.143 -0.418 -3.6 0.3 1.7
C11 2.918 -1.580 -1.813 -306.7 -45.8 164.1
Cl12 1.975 -2.707 -2.829 -1.9 -1.1 -1.2
C13 -0.906 1.024 1.646 1.4 -2.5 1.8
C14 -1.530 2.241 1.406 0.6 0.1 -0.3
H15 -3.386 4.150 0.785 -1.5 1.2 2.3
H16 -2.061 4.593 -0.281 -0.3 0.1 -0.1
H17 -3.474 3.771 -0.935 -0.4 -0.2 -0.8
H18 -2.613 1.677 -1.742 -0.6 0.0 -1.2
H19 -1.507 -0.485 -1.315 -0.3 -0.7 -0.3
H20 -0.750 -2.113 0.485 -0.7 -1.3 -0.8
H21 -0.066 -1.473 1.978 -0.8 0.1 -0.5
H22 2.063 -4.131 0.806 -0.9 1.4 -0.4
H23 3.718 -1.432 0.147 -0.1 -0.3 0.0
H24 3.645 -3.091 -0.462 -1.1 1.3 -0.5
H25 2.365 -0.648 -1.782 -6.0 0.5 3.0
H26 3.795 -1.444 -2.270 318.9 45.7 -168.9
H27 -0.431 0.840 2.602 -1.0 0.4 -1.8
H28 -1.540 3.000 2.177 -0.3 0.7 1.1

## O=C[C@@H]1C(=O)NC(=O)[C@@H]1[C@H]1CO1

atom x y z Fx Fy Fz
O1 -0.117 -1.385 1.926 -0.3 1.3 -0.5
C2 0.092 -0.207 2.068 -0.7 -1.9 1.4
C3 -0.118 0.805 0.953 2.8 1.0 0.7
C4 -1.607 1.153 1.012 -1.9 1.0 2.5
O5 -2.164 1.825 1.840 0.8 -1.1 -1.6
N6 -2.210 0.494 -0.040 1.2 -0.3 -0.8
C7 -1.329 -0.144 -0.904 -0.4 0.8 1.2
O8 -1.643 -0.831 -1.838 -0.9 -1.1 -0.2
C9 0.072 0.249 -0.466 0.1 1.3 0.4
C10 1.088 -0.843 -0.648 -6.7 14.3 -11.4
C11 2.078 -0.756 -1.716 -14.3 291.6 -191.7
O12 2.428 -0.426 -0.366 3.4 -3.7 -26.3
H13 0.404 0.208 3.037 -0.1 0.1 -0.3
H14 0.471 1.695 1.159 -1.3 -1.2 -0.4
H15 -3.210 0.468 -0.162 -0.1 0.1 -0.5
H16 0.360 1.087 -1.106 0.7 -2.9 -0.1
H17 0.828 -1.815 -0.257 -0.5 -2.4 -0.1
H18 2.528 -1.663 -2.094 6.6 10.1 -14.4
H19 2.040 0.251 -2.534 11.7 -307.0 242.3

## COC[C@@H]1C(=O)OC[C@H]1C(F)F

atom x y z Fx Fy Fz
C1 0.765 1.619 2.635 -0.1 -0.1 2.4
O2 0.687 0.693 1.572 0.9 -0.8 -4.1
C3 0.317 1.321 0.364 3.4 2.2 4.6
C4 0.321 0.265 -0.715 -33.2 5.7 14.6
C5 -0.149 0.827 -2.045 -1.5 3.2 -1.0
O6 0.085 1.909 -2.498 0.1 -3.6 1.3
O7 -0.916 -0.085 -2.683 1.7 -2.1 -0.2
C8 -1.015 -1.295 -1.915 -25.9 17.8 14.7
C9 -0.626 -0.905 -0.488 -270.7 112.6 157.8
C10 -0.031 -2.050 0.290 -34.6 3.4 31.0
F11 1.083 -2.519 -0.337 -1.6 4.8 -6.7
F12 -0.925 -3.078 0.323 6.1 -0.6 -2.0
H13 -0.193 2.123 2.787 0.0 -0.2 -0.2
H14 1.024 1.061 3.530 0.2 0.8 -1.0
H15 1.534 2.370 2.441 -0.1 1.2 0.0
H16 1.013 2.124 0.107 2.4 0.5 -0.5
H17 -0.684 1.762 0.457 -0.2 -2.6 -1.6
H18 1.341 -0.103 -0.860 -0.3 -5.5 1.8
H19 -2.034 -1.656 -2.001 2.4 -1.7 -1.2
H20 -0.331 -2.032 -2.331 5.7 -2.4 3.1
H21 -1.770 -0.460 0.225 344.1 -133.6 -209.9
H22 0.238 -1.787 1.309 1.2 0.7 -2.7

## N#C[C@@](O)(CO)CB(O)O

atom x y z Fx Fy Fz
N1 -0.573 1.915 1.929 -0.6 1.6 1.6
C2 -0.485 1.229 1.002 0.4 -2.1 -2.6
C3 -0.338 0.343 -0.182 7.5 10.6 1.5
O4 -1.398 -0.601 -0.200 4.4 -4.2 1.5
C5 -0.413 1.193 -1.442 3.3 0.4 -1.4
O6 -1.730 1.711 -1.492 -3.7 0.1 0.5
C7 0.977 -0.419 -0.091 171.4 148.4 9.2
B8 1.091 -1.433 1.126 7.6 5.5 3.0
O9 0.024 -2.054 1.687 -0.6 1.1 -2.0
O10 2.341 -1.702 1.590 0.8 -4.1 3.8
H11 -2.196 -0.123 -0.451 -2.3 1.8 -1.4
H12 0.335 1.987 -1.396 -0.7 -1.0 0.2
H13 -0.209 0.542 -2.295 0.0 0.4 0.7
H14 -1.835 2.251 -2.275 0.6 -0.2 -0.1
H15 1.087 -0.988 -1.019 6.5 5.2 -1.9
H16 1.887 0.361 -0.050 -194.0 -165.0 -9.6
H17 -0.801 -1.799 1.259 -0.3 -0.2 0.1
H18 2.321 -2.346 2.302 -0.2 2.0 -3.2

## C=CCCOC(=N)Cc1ccc(OC)cc1

atom x y z Fx Fy Fz
C1 -0.670 -4.787 3.919 -8.6 7.3 8.3
C2 -0.147 -3.623 3.534 -453.8 -9.3 415.9
C3 -0.599 -2.291 4.045 -10.1 -0.6 5.0
C4 -1.087 -1.372 2.943 2.2 -0.2 2.3
O5 0.031 -1.105 2.088 0.1 -2.8 1.9
C6 -0.212 -0.282 1.050 -4.7 1.6 -1.7
N7 -1.359 0.221 0.859 3.0 -1.1 0.7
C8 1.047 -0.103 0.233 0.8 0.4 0.6
C9 0.892 0.862 -0.904 -0.2 -1.1 -0.7
C10 1.121 2.228 -0.719 -0.1 2.3 -1.4
C11 0.939 3.132 -1.750 -0.3 -2.4 0.2
C12 0.516 2.685 -3.004 1.0 4.0 0.8
O13 0.364 3.647 -3.952 0.3 -1.4 0.7
C14 -0.063 3.222 -5.231 -2.0 -1.5 -0.5
C15 0.284 1.330 -3.210 -0.6 -3.2 0.7
C16 0.473 0.434 -2.157 0.3 3.3 -0.6
H17 -1.468 -4.829 4.650 -0.3 -2.6 -0.2
H18 -0.314 -5.725 3.520 1.5 -1.1 -1.6
H19 0.556 -3.614 2.889 469.0 6.5 -430.0
H20 -1.412 -2.426 4.761 0.8 1.5 0.5
H21 0.220 -1.793 4.567 1.3 0.7 0.7
H22 -1.882 -1.830 2.357 -1.5 -0.7 -1.2
H23 -1.462 -0.429 3.341 0.0 0.1 0.0
H24 -1.337 0.811 0.032 -0.1 0.2 0.1
H25 1.835 0.222 0.914 0.5 0.3 0.1
H26 1.343 -1.089 -0.130 -0.2 -0.6 -0.5
H27 1.446 2.587 0.249 0.0 -0.2 0.6
H28 1.118 4.189 -1.609 -0.1 0.0 -0.4
H29 0.656 2.533 -5.679 0.3 -0.2 0.3
H30 -0.130 4.118 -5.837 0.3 1.2 -0.5
H31 -1.042 2.742 -5.182 1.0 0.4 0.3
H32 -0.041 0.957 -4.169 0.3 0.5 0.2
H33 0.287 -0.619 -2.325 -0.2 -1.6 -0.4

## C=C[C@@H]([SiH3])O/C=C/c1ccc(C)cc1

atom x y z Fx Fy Fz
C1 3.557 -0.514 0.923 0.9 3.1 1.6
C2 3.470 0.710 0.404 -0.2 -5.7 1.1
C3 2.908 1.029 -0.946 -2.4 1.6 -2.2
Si4 4.294 1.467 -2.164 0.6 -0.3 -1.0
O5 2.222 -0.065 -1.555 0.8 0.6 1.5
C6 0.948 -0.313 -1.148 0.5 0.4 -1.0
C7 0.277 0.277 -0.153 -3.5 -2.3 -0.5
C8 -1.112 -0.059 0.180 2.0 -0.2 -1.8
C9 -1.572 0.133 1.484 0.5 -1.3 -2.1
C10 -2.873 -0.200 1.843 -3.8 0.9 4.0
C11 -3.761 -0.735 0.914 -16.8 2.6 -13.8
C12 -5.160 -1.123 1.302 -204.6 93.1 -228.9
C13 -3.308 -0.909 -0.394 3.0 -2.6 -6.4
C14 -2.014 -0.572 -0.761 0.5 0.2 4.6
H15 3.176 -1.374 0.393 -0.5 -0.3 -0.4
H16 4.001 -0.671 1.895 -0.5 -0.1 -1.5
H17 3.855 1.562 0.952 0.9 1.7 0.9
H18 2.226 1.885 -0.868 0.9 -1.4 -0.2
H19 3.709 1.927 -3.436 -0.2 0.1 -0.1
H20 5.124 0.270 -2.381 -0.3 0.6 0.3
H21 5.112 2.547 -1.576 -0.1 0.0 0.5
H22 0.514 -1.097 -1.753 0.3 1.0 0.5
H23 0.773 0.993 0.488 0.8 0.8 1.0
H24 -0.899 0.541 2.226 0.0 0.3 1.3
H25 -3.201 -0.043 2.863 -0.3 1.2 0.9
H26 -6.021 -0.763 0.385 247.7 -106.5 268.6
H27 -5.244 -2.204 1.425 -13.5 4.2 -15.9
H28 -5.449 -0.658 2.242 -12.3 7.2 -11.6
H29 -3.986 -1.298 -1.144 -0.4 1.7 2.1
H30 -1.708 -0.682 -1.792 -0.1 -0.7 -1.4